Binding of pairs of molecules, calculated (isolated molecules, best geometry found, against the relaxed molecules far apart, machine-learned potential, ±0.004 eV):

pair	interaction energy (eV)
O=[N+]([O-])CO[SiH3] with methane, C	-0.083

16
O=[N+]([O-])CO[SiH3] and C, interaction energy -0.083 eV
O -0.6228 -1.0403 2.1608
N -0.4081 -0.9863 0.9655
O 0.4322 -1.6201 0.3511
C -1.3187 -0.0717 0.1619
O -0.8068 0.1997 -1.0692
Si -0.4546 -0.9278 -2.2407
H -1.4047 0.8303 0.7588
H -2.2679 -0.6113 0.1389
H -1.1967 -2.1679 -1.9524
H 0.9877 -1.1677 -2.3452
H -0.9429 -0.3280 -3.4924
C 1.5991 1.5780 1.3120
H 1.1495 1.6666 0.3260
H 2.3064 2.3889 1.4582
H 0.8305 1.6312 2.0789
H 2.1177 0.6264 1.3878